Calculated conformers (isolated molecules, atoms numbered as in the SMILES, hydrogens last, ±0.4 kJ/mol):

c1cc2c(cc1SCc1cnns1)CCC2

conformer: shape | energy above the lowest (kJ/mol)
- 1: C5-C6-S7-C8 -96°; C6-S7-C8-C9 57°; S7-C8-C9-C10 -96° | 0.00
- 2: C5-C6-S7-C8 95°; C6-S7-C8-C9 -54°; S7-C8-C9-C10 99° | 0.17
- 3: C5-C6-S7-C8 -79°; C6-S7-C8-C9 -56°; S7-C8-C9-C10 100° | 1.64
- 4: C5-C6-S7-C8 80°; C6-S7-C8-C9 57°; S7-C8-C9-C10 -103° | 1.87
- 5: C5-C6-S7-C8 -74°; C6-S7-C8-C9 -57°; S7-C8-C9-C10 -82° | 2.82

CO[C@]1(CSC)C[C@H]([N+](=O)[O-])[C@](CCO)([N+](=O)[O-])C1

- 1: C1-O2-C3-C4 -58°; O2-C3-C4-S5 -53°; C3-C4-S5-C6 -171°; C7-C8-N9-O10 -103°; C8-C12-C13-C14 -53° | 0.00
- 2: C1-O2-C3-C4 58°; O2-C3-C4-S5 51°; C3-C4-S5-C6 169°; C7-C8-N9-O10 -160°; C8-C12-C13-C14 -55° | 0.49
- 3: C1-O2-C3-C4 -177°; O2-C3-C4-S5 63°; C3-C4-S5-C6 159°; C7-C8-N9-O10 -173°; C8-C12-C13-C14 53°; hydrogen bond O15-H···O10 2.22 Å | 2.85
- 4: C1-O2-C3-C4 -64°; O2-C3-C4-S5 -68°; C3-C4-S5-C6 77°; C7-C8-N9-O10 -100°; C8-C12-C13-C14 -176°; hydrogen bond O15-H···O18 2.17 Å | 4.77
- 5: C1-O2-C3-C4 175°; O2-C3-C4-S5 180°; C3-C4-S5-C6 -108°; C7-C8-N9-O10 -144°; C8-C12-C13-C14 -57° | 6.39

CO[C@]1(CSC)C[C@H]([N+](=O)[O-])[C@@](CCO)([N+](=O)[O-])C1

- 1: C1-O2-C3-C4 54°; O2-C3-C4-S5 51°; C3-C4-S5-C6 163°; C7-C8-N9-O10 88°; C8-C12-C13-C14 60° | 0.00
- 2: C1-O2-C3-C4 65°; O2-C3-C4-S5 67°; C3-C4-S5-C6 -79°; C7-C8-N9-O10 26°; C8-C12-C13-C14 54° | 2.35
- 3: C1-O2-C3-C4 55°; O2-C3-C4-S5 177°; C3-C4-S5-C6 -98°; C7-C8-N9-O10 -101°; C8-C12-C13-C14 58° | 3.92
- 4: C1-O2-C3-C4 -59°; O2-C3-C4-S5 -170°; C3-C4-S5-C6 -106°; C7-C8-N9-O10 -52°; C8-C12-C13-C14 175° | 5.48
- 5: C1-O2-C3-C4 -63°; O2-C3-C4-S5 -68°; C3-C4-S5-C6 77°; C7-C8-N9-O10 -97°; C8-C12-C13-C14 -172° | 8.31

CO[C@]1(CSC)C[C@@H]([N+](=O)[O-])[C@@](CCO)([N+](=O)[O-])C1

- 1: C1-O2-C3-C4 54°; O2-C3-C4-S5 53°; C3-C4-S5-C6 170°; C7-C8-N9-O10 -22°; C8-C12-C13-C14 -50° | 0.00
- 2: C1-O2-C3-C4 -64°; O2-C3-C4-S5 -65°; C3-C4-S5-C6 79°; C7-C8-N9-O10 -14°; C8-C12-C13-C14 61°; hydrogen bond O15-H···O11 2.05 Å | 2.56
- 3: C1-O2-C3-C4 74°; O2-C3-C4-S5 63°; C3-C4-S5-C6 -80°; C7-C8-N9-O10 -25°; C8-C12-C13-C14 -61° | 3.62
- 4: C1-O2-C3-C4 -56°; O2-C3-C4-S5 -168°; C3-C4-S5-C6 -168°; C7-C8-N9-O10 -14°; C8-C12-C13-C14 60°; hydrogen bond O15-H···O11 2.04 Å | 3.79
- 5: C1-O2-C3-C4 53°; O2-C3-C4-S5 54°; C3-C4-S5-C6 172°; C7-C8-N9-O10 -21°; C8-C12-C13-C14 57° | 7.69

C=C[C@H](OC/C=C/C(F)(F)F)c1ccncc1

- 1: C1-C2-C3-O4 -1°; C2-C3-O4-C5 169°; C3-O4-C5-C6 178°; O4-C5-C6-C7 -2°; C6-C7-C8-F9 -121° | 0.00
- 2: C1-C2-C3-O4 -122°; C2-C3-O4-C5 71°; C3-O4-C5-C6 -178°; O4-C5-C6-C7 2°; C6-C7-C8-F9 -121° | 0.01
- 3: C1-C2-C3-O4 -121°; C2-C3-O4-C5 75°; C3-O4-C5-C6 82°; O4-C5-C6-C7 6°; C6-C7-C8-F9 -122° | 0.21
- 4: C1-C2-C3-O4 -123°; C2-C3-O4-C5 67°; C3-O4-C5-C6 176°; O4-C5-C6-C7 -2°; C6-C7-C8-F9 -121° | 0.43
- 5: C1-C2-C3-O4 -123°; C2-C3-O4-C5 161°; C3-O4-C5-C6 -82°; O4-C5-C6-C7 -7°; C6-C7-C8-F9 -121° | 0.97

N[C@H]1CC[C@H]1Cc1ccccc1

- 1: H13-N1-C2-C3 -177°; C4-C5-C6-C7 172°; C5-C6-C7-C8 64° | 0.00
- 2: H13-N1-C2-C3 -180°; C4-C5-C6-C7 -74°; C5-C6-C7-C8 -76° | 0.24
- 3: H13-N1-C2-C3 -41°; C4-C5-C6-C7 -75°; C5-C6-C7-C8 -75° | 0.67
- 4: H13-N1-C2-C3 69°; C4-C5-C6-C7 -179°; C5-C6-C7-C8 -115° | 3.88
- 5: H13-N1-C2-C3 61°; C4-C5-C6-C7 -74°; C5-C6-C7-C8 -75° | 4.16